**Vibrations, calculated (isolated molecules, harmonic)**

O=C[C@@H](F)Cc1ccc(Cl)cc1, C9H8ClFO:

Vibrational wavenumbers, cm⁻¹: 37, 57, 65, 85, 143, 205, 266, 316, 355, 374, 397, 416, 485, 547, 581, 642, 669, 743, 802, 844, 848, 862, 927, 966, 985, 1018, 1037, 1067, 1116, 1122, 1126, 1200, 1220, 1235, 1305, 1314, 1336, 1349, 1382, 1408, 1442, 1476, 1533, 1622, 1648, 1788, 2968, 3057, 3068, 3115, 3186, 3190, 3213, 3214
Zero-point energy: 391.0 kJ/mol
Entropy at 298.15 K (vibrations below 60 cm^-1 counted as 60): 445.3 J/(mol K)
Rotational constants (GHz): 1.771, 0.405, 0.368

C=C(CO/C=C/c1ccc(F)cc1)P(C)C, C13H16FOP:

Vibrational wavenumbers, cm⁻¹: 24, 26, 51, 63, 76, 102, 144, 154, 183, 199, 210, 219, 253, 276, 294, 360, 366, 390, 408, 422, 435, 479, 528, 550, 597, 646, 665, 692, 723, 724, 739, 813, 815, 827, 831, 856, 888, 892, 925, 954, 960, 965, 969, 973, 987, 1009, 1033, 1038, 1112, 1177, 1190, 1238, 1259, 1269, 1281, 1304, 1311, 1322, 1327, 1340, 1362, 1397, 1443, 1450, 1464, 1472, 1480, 1485, 1514, 1552, 1634, 1658, 1660, 1692, 3004, 3030, 3038, 3050, 3120, 3123, 3124, 3129, 3145, 3181, 3188, 3191, 3198, 3215, 3216, 3222
Zero-point energy: 677.7 kJ/mol
Entropy at 298.15 K (vibrations below 60 cm^-1 counted as 60): 554.6 J/(mol K)
Rotational constants (GHz): 1.402, 0.144, 0.143

C=C(CO/C=C\c1ccc(F)cc1)P(C)C, C13H16FOP:

Vibrational wavenumbers, cm⁻¹: 18, 34, 38, 67, 81, 104, 144, 167, 185, 215, 222, 245, 261, 282, 304, 338, 371, 399, 417, 424, 468, 474, 558, 581, 619, 640, 689, 708, 723, 724, 740, 762, 800, 828, 829, 850, 858, 886, 924, 929, 960, 962, 965, 970, 981, 987, 1034, 1055, 1115, 1124, 1181, 1222, 1238, 1264, 1274, 1312, 1313, 1323, 1328, 1340, 1387, 1435, 1443, 1457, 1463, 1472, 1478, 1482, 1506, 1551, 1632, 1654, 1656, 1706, 3021, 3030, 3037, 3110, 3120, 3123, 3124, 3124, 3141, 3160, 3181, 3188, 3209, 3216, 3218, 3236
Zero-point energy: 678.4 kJ/mol
Entropy at 298.15 K (vibrations below 60 cm^-1 counted as 60): 547.6 J/(mol K)
Rotational constants (GHz): 0.914, 0.232, 0.210

N[C@@H]1CCC[C@@H](N[N+](=O)[O-])C1, C6H13N3O2:

Vibrational wavenumbers, cm⁻¹: 78, 80, 96, 168, 216, 263, 280, 312, 347, 381, 420, 463, 490, 542, 622, 701, 769, 788, 804, 848, 862, 899, 907, 937, 988, 1024, 1040, 1055, 1085, 1106, 1113, 1146, 1172, 1215, 1256, 1281, 1300, 1327, 1343, 1371, 1374, 1387, 1389, 1406, 1420, 1427, 1439, 1486, 1490, 1495, 1509, 1648, 1657, 2980, 3014, 3028, 3043, 3050, 3062, 3072, 3077, 3100, 3102, 3497, 3584, 3584
Zero-point energy: 546.8 kJ/mol
Entropy at 298.15 K (vibrations below 60 cm^-1 counted as 60): 418.4 J/(mol K)
Rotational constants (GHz): 2.242, 0.661, 0.563